Conformers (calculated, gas phase, atoms numbered as in the SMILES, hydrogens last, ±0.1 kcal/mol)

CCOc1ccc2noc(C(=O)OB(O)O)c2c1B(O)O

{"conformer": "1", "shape": "C1-C2-O3-C4 62°; C2-O3-C4-C5 58°; O9-C10-C11-O12 3°; C10-C11-O13-B14 176°; C11-O13-B14-O15 -175°; hydrogen bond O16-H···O12 1.90 Å", "relative_energy_kcal_per_mol": 0.00}
{"conformer": "2", "shape": "C1-C2-O3-C4 180°; C2-O3-C4-C5 0°; O9-C10-C11-O12 -180°; C10-C11-O13-B14 179°; C11-O13-B14-O15 180°; hydrogen bond O16-H···O12 1.92 Å", "relative_energy_kcal_per_mol": 2.85}
{"conformer": "3", "shape": "C1-C2-O3-C4 -60°; C2-O3-C4-C5 -54°; O9-C10-C11-O12 177°; C10-C11-O13-B14 -180°; C11-O13-B14-O15 0°; hydrogen bond O15-H···O12 1.88 Å", "relative_energy_kcal_per_mol": 3.82}
{"conformer": "4", "shape": "C1-C2-O3-C4 66°; C2-O3-C4-C5 25°; O9-C10-C11-O12 -175°; C10-C11-O13-B14 60°; C11-O13-B14-O15 16°", "relative_energy_kcal_per_mol": 12.49}

CCOc1cccc(Br)c1C(NC(C)=O)(NC(C)=O)c1nc[nH]n1

{"conformer": "1", "shape": "C1-C2-O3-C4 -178°; C2-O3-C4-C5 89°; C8-C10-C11-N12 173°; C10-C11-N12-C13 179°; C11-N12-C13-C14 169°; hydrogen bond N16-H···N21 2.19 Å", "relative_energy_kcal_per_mol": 0.00}
{"conformer": "2", "shape": "C1-C2-O3-C4 166°; C2-O3-C4-C5 -73°; C8-C10-C11-N12 63°; C10-C11-N12-C13 48°; C11-N12-C13-C14 170°; hydrogen bond N12-H···O19 1.99 Å", "relative_energy_kcal_per_mol": 1.27}
{"conformer": "3", "shape": "C1-C2-O3-C4 179°; C2-O3-C4-C5 3°; C8-C10-C11-N12 14°; C10-C11-N12-C13 -164°; C11-N12-C13-C14 -166°; hydrogen bond N16-H···N21 2.19 Å", "relative_energy_kcal_per_mol": 1.65}
{"conformer": "4", "shape": "C1-C2-O3-C4 62°; C2-O3-C4-C5 39°; C8-C10-C11-N12 57°; C10-C11-N12-C13 -171°; C11-N12-C13-C14 -176°; hydrogen bond N16-H···O15 2.03 Å", "relative_energy_kcal_per_mol": 2.68}
{"conformer": "5", "shape": "C1-C2-O3-C4 -80°; C2-O3-C4-C5 -3°; C8-C10-C11-N12 129°; C10-C11-N12-C13 -64°; C11-N12-C13-C14 177°; hydrogen bond N12-H···N21 2.18 Å; hydrogen bond N16-H···O15 2.26 Å", "relative_energy_kcal_per_mol": 2.93}